**Isomers, calculated (gas phase, 298.15 K)**

C4H10ClNS (±1.4 kJ/mol):

| isomer | relative enthalpy (kJ/mol) |
| --- | --- |
| CSCC[C@@H](N)Cl | 0.0 |
| CSC[C@@H](N)CCl | 15.8 |
| CS[C@@H](CN)CCl | 25.4 |
| CS[C@@H](Cl)CCN | 25.5 |
| CN(C)CSCCl | 74.4 |

C5H7F3O2 (±0.8 kJ/mol):

| isomer | relative enthalpy (kJ/mol) |
| --- | --- |
| CCO/C=C/OC(F)(F)F | 0.0 |
| CCO/C=C\OC(F)(F)F | 0.8 |

C8H10S2 (±1.9 kJ/mol):

| isomer | relative enthalpy (kJ/mol) |
| --- | --- |
| CSSCc1ccccc1 | 0.0 |
| SCSCc1ccccc1 | 24.6 |
| CS/C=C(\C)c1cccs1 | 75.4 |
| CCC(=S)Cc1cccs1 | 80.9 |
| CSC/C=C/c1cccs1 | 85.1 |
| CS/C=C\Cc1cccs1 | 100.8 |
| C=CCSCc1cccs1 | 100.8 |
| S[C@@H]1CC[C@H]1c1cccs1 | 103.5 |
| C=C[C@@H](C#CC)S/C=C\S | 299.6 |
| C#CC[C@@H](C=C)S/C=C\S | 309.1 |
| C#CCCSSCC#CC | 334.3 |
| C#CCCSSCCC#C | 346.0 |

C14H20N2O (±1.1 kJ/mol):

| isomer | relative enthalpy (kJ/mol) |
| --- | --- |
| CN(C)c1cccc(CC(=O)[C@H]2C[C@@H](C)C2)n1 | 0.0 |
| CN(C)c1cccc(CC(=O)[C@H]2C[C@H](C)C2)n1 | 2.0 |

C15H13F (±1.1 kJ/mol):

| isomer | relative enthalpy (kJ/mol) |
| --- | --- |
| FC/C=C/c1cccc(-c2ccccc2)c1 | 0.0 |
| FC/C=C\c1cccc(-c2ccccc2)c1 | 6.8 |

C7H14FNS (±0.8 kJ/mol):

| isomer | relative enthalpy (kJ/mol) |
| --- | --- |
| CS[C@@H]1C[C@H](F)[C@H]1N(C)C | 0.0 |
| CS[C@@H]1C[C@@H](F)[C@@H]1N(C)C | 3.4 |
| CS[C@@H]1C[C@@H](F)[C@H]1N(C)C | 14.1 |
| CS[C@@H]1C[C@H](F)[C@@H]1N(C)C | 22.0 |

C12H17N3O3S (±1.2 kJ/mol):

| isomer | relative enthalpy (kJ/mol) |
| --- | --- |
| NS(=O)(=O)/C=C/[C@H]1CC[C@H](Oc2ccnnc2)CC1 | 0.0 |
| NS(=O)(=O)/C=C/[C@H]1CC[C@@H](Oc2ccnnc2)CC1 | 3.7 |
| NS(=O)(=O)/C=C\[C@H]1CC[C@H](Oc2ccnnc2)CC1 | 21.1 |

C9H14O2 (±0.9 kJ/mol):

| isomer | relative enthalpy (kJ/mol) |
| --- | --- |
| C=CC[C@@H]1CC[C@@H](C(=O)O)C1 | 0.0 |
| C=CC[C@@H]1CC[C@H](C(=O)O)C1 | 0.4 |